Distorted molecules: computed positions (Å) and forces (eV/Å, ±0.009); atoms in the order of the SMILES, hydrogens last

**C[S@](=O)[C@H]1N[C@H]1c1ccc([N+](=O)[O-])cc1**

Energy above the relaxed shape: 7.828 eV

25
positions, forces
C -2.764 2.170 2.075 -2.419 -4.625 -1.886
S -1.704 0.877 1.058 -1.190 -3.604 8.125
O -0.418 0.638 2.032 -2.706 1.429 -3.276
C -1.511 1.825 -0.232 4.920 1.214 -3.658
N -0.213 2.487 -0.243 2.667 0.539 2.606
C -0.364 1.379 -1.162 2.352 -0.832 2.061
C 0.532 0.024 -0.883 -2.438 6.005 0.015
C 1.860 0.040 -0.366 -2.756 6.418 -1.215
C 2.438 -1.074 -0.261 2.297 -8.589 1.543
C 1.653 -2.479 -0.476 -4.673 16.762 -3.024
N 2.273 -3.528 -0.351 -15.603 -10.368 -3.964
O 1.532 -4.559 -0.587 0.161 -0.332 0.395
O 3.294 -3.605 -0.139 22.022 -1.348 5.003
C 0.497 -2.288 -1.213 -3.026 -1.769 3.073
C -0.213 -0.993 -1.209 -1.752 -4.791 -1.794
H -2.208 2.981 2.108 3.011 3.593 0.977
H -3.645 2.473 1.481 0.174 -0.657 0.151
H -3.063 1.642 2.986 0.405 0.486 -0.189
H -2.218 2.466 -0.608 -2.198 0.847 -0.566
H 0.372 2.174 0.694 -1.885 0.648 -2.732
H -0.266 1.730 -2.167 -0.567 -0.164 -0.609
H 2.342 1.063 -0.155 -0.690 -1.847 -0.304
H 3.442 -1.163 0.134 -0.006 -0.081 -0.076
H -0.094 -3.259 -1.171 0.603 1.339 -1.204
H -1.388 -0.916 -1.502 3.298 -0.271 0.549

**CC(=O)NC[C@H](C=O)OC(C)=O**

Energy above the relaxed shape: 8.004 eV

23
positions, forces
C 1.880 2.741 0.320 2.450 8.945 6.865
C 1.948 1.538 -0.121 5.299 -15.285 -7.044
O 2.579 1.101 -1.240 -3.202 3.053 4.568
N 1.669 0.392 0.774 -5.095 4.897 2.175
C 1.293 -0.871 0.262 6.644 -1.991 -0.935
C 0.055 -1.182 -0.366 2.314 -0.734 -7.602
C -0.107 -0.158 -1.633 19.443 -22.169 1.447
O -0.770 0.603 -1.761 -17.811 20.313 -2.780
O -0.970 -1.123 0.372 -2.547 2.991 7.054
C -2.139 -1.463 -0.049 -0.305 -0.765 -0.254
C -3.182 -1.113 0.875 -1.260 2.721 5.243
O -2.209 -2.077 -1.054 -1.345 -1.253 -2.499
H 1.658 2.778 1.552 0.825 0.009 -3.327
H 1.067 3.162 -0.109 -2.612 1.990 -1.336
H 2.832 3.370 0.029 -1.978 -1.198 0.712
H 0.749 0.798 1.391 3.212 -1.466 -1.484
H 2.348 -1.192 -0.346 -3.253 0.922 0.346
H 1.464 -1.661 0.946 -0.015 -0.261 1.896
H 0.072 -2.222 -0.793 0.691 0.884 -0.261
H 0.751 -0.524 -2.491 -1.422 0.741 1.543
H -4.143 -1.487 0.708 -1.039 -1.337 -0.786
H -2.918 -1.450 2.077 -0.454 1.136 -3.546
H -3.481 0.041 0.900 1.458 -2.143 0.004

**O/C=C/c1cccc(C2CC2)c1**

Energy above the relaxed shape: 1.581 eV

24
positions, forces
O -3.740 1.703 2.180 -3.013 0.473 1.943
C -2.683 1.264 1.577 2.776 -0.673 -2.075
C -2.333 -0.017 1.458 -0.349 -2.038 0.793
C -1.195 -0.682 0.785 -0.222 4.664 -1.923
C -0.734 -1.910 1.015 -4.270 -2.256 5.056
C 0.334 -2.463 0.511 4.365 0.638 -4.070
C 1.097 -1.693 -0.466 -4.804 0.842 3.273
C 0.678 -0.398 -0.792 0.505 -1.769 0.368
C 1.461 0.370 -1.795 -0.440 0.336 2.838
C 2.909 0.634 -1.615 0.072 -0.281 1.607
C 1.914 1.724 -1.352 0.780 0.267 -5.799
C -0.471 0.049 -0.172 -0.926 3.173 -0.463
H -4.283 0.980 2.585 0.944 0.837 -0.662
H -2.089 2.045 1.089 -0.369 -0.110 0.365
H -2.991 -0.711 2.012 0.263 0.166 -0.264
H -1.326 -2.429 1.840 0.884 0.148 -1.148
H 0.654 -3.442 0.722 0.216 -0.941 0.429
H 1.913 -2.044 -0.883 3.876 -1.897 -1.898
H 1.123 0.211 -2.751 -0.651 0.137 -2.202
H 3.545 0.605 -2.477 0.198 0.305 -0.087
H 3.310 0.310 -0.666 0.398 -0.551 -0.289
H 1.748 2.176 -0.474 -0.549 0.735 3.421
H 1.908 2.464 -2.161 -0.160 -0.137 0.333
H -0.795 1.141 -0.425 0.478 -2.067 0.450

**CS/C=C/C(=O)CCCO**

Energy above the relaxed shape: 7.656 eV

22
positions, forces
C -1.325 -1.690 4.195 15.272 -8.808 3.720
S -0.791 -2.623 2.757 -0.729 4.136 -1.788
C -0.740 -0.985 1.806 4.056 -18.820 -11.763
C -0.338 -1.045 0.348 -2.595 -8.994 7.692
C -0.300 0.039 -0.316 0.669 11.654 -5.456
O -0.509 1.255 0.167 0.694 -3.704 -1.299
C 0.116 -0.080 -1.852 1.030 -1.069 1.347
C 0.195 1.263 -2.740 1.844 -3.148 5.882
C 1.520 1.834 -2.347 1.827 -1.077 -11.878
O 1.844 2.174 -1.208 0.304 1.033 9.931
H -1.211 -2.559 4.994 -1.171 1.925 -1.107
H -2.066 -1.218 4.204 -11.296 6.725 -0.184
H -0.344 -1.089 4.549 -2.493 -0.775 -0.953
H -0.837 -0.209 2.141 -2.024 14.838 7.257
H -0.327 -2.043 -0.310 0.246 2.014 2.148
H 1.085 -0.801 -1.804 -1.623 2.097 -0.405
H -0.590 -0.769 -2.275 -0.736 -0.340 -0.305
H 0.121 0.893 -3.681 -0.256 -0.061 -2.947
H -0.536 1.865 -2.305 -1.731 1.112 -0.150
H 2.408 1.162 -2.891 -1.958 0.955 1.266
H 1.611 2.753 -2.936 -0.042 0.196 -1.114
H 1.062 2.080 -0.618 0.712 0.109 0.104